Distorted molecules: calculated positions (Å), relaxed positions (Å), forces (eV/Å, ±0.009) and work on the way back, half of force times distance (eV); atoms in the order of the SMILES, hydrogens last

# C=CO[C@@H](/C=C/S(C)(=O)=O)[C@@H]1CO1

atom x y z x0 y0 z0 Fx Fy Fz work
C1 1.873 -0.431 1.997 1.884 -0.392 1.973 0.739 -0.161 -0.702 0.009
C2 2.126 -1.206 0.888 2.105 -1.167 0.912 -1.220 2.033 2.495 0.082
O3 1.218 -1.591 -0.014 1.202 -1.618 0.001 -0.853 -0.380 -0.849 0.006
C4 -0.173 -1.323 0.238 -0.165 -1.359 0.260 0.602 -1.485 1.014 0.040
C5 -0.597 0.029 -0.149 -0.580 0.029 -0.130 1.049 0.808 -0.437 0.005
C6 0.178 0.893 -0.817 0.188 0.868 -0.816 0.762 -1.215 0.264 0.019
S7 -0.461 2.429 -1.283 -0.451 2.423 -1.317 0.399 0.686 -2.718 0.046
C8 0.510 3.603 -0.394 0.503 3.573 -0.379 1.030 -0.715 0.566 0.011
O9 -0.144 2.608 -2.703 -0.119 2.603 -2.699 -0.323 -0.239 1.744 0.000
O10 -1.827 2.501 -0.866 -1.813 2.517 -0.879 -0.078 0.119 0.352 -0.002
C11 -0.956 -2.366 -0.536 -0.950 -2.365 -0.535 0.487 -0.325 0.149 0.001
C12 -2.270 -2.777 -0.127 -2.276 -2.781 -0.087 0.346 -0.365 1.913 0.038
O13 -1.122 -3.678 0.080 -1.139 -3.633 0.079 -0.501 1.522 -0.606 0.039
H14 0.911 0.045 2.254 0.917 0.008 2.232 0.596 -0.580 -0.350 0.016
H15 2.724 -0.142 2.641 2.722 -0.147 2.607 -0.604 -0.410 -0.533 0.011
H16 3.106 -1.533 0.654 3.089 -1.535 0.665 0.589 -0.361 -0.213 -0.006
H17 -0.361 -1.496 1.330 -0.377 -1.528 1.321 0.042 0.155 -0.789 0.001
H18 -1.569 0.315 0.159 -1.587 0.334 0.133 -0.907 0.327 0.127 0.010
H19 1.206 0.613 -1.138 1.196 0.641 -1.134 -0.912 0.451 0.224 0.011
H20 1.602 3.419 -0.589 1.555 3.442 -0.619 -1.160 0.306 -0.091 0.032
H21 0.333 3.420 0.667 0.314 3.414 0.680 -0.078 0.173 -0.018 0.000
H22 0.180 4.593 -0.679 0.166 4.560 -0.686 0.045 0.087 -0.149 -0.001
H23 -0.749 -2.389 -1.592 -0.710 -2.398 -1.591 0.287 -0.081 -0.249 0.006
H24 -3.005 -3.121 -0.797 -3.001 -3.116 -0.816 -0.520 -0.336 -0.949 0.007
H25 -2.683 -2.397 0.810 -2.677 -2.374 0.833 0.184 -0.015 -0.197 -0.002

Sum of the work: 0.380 eV. Energy above the relaxed shape: 0.386 eV

# CC(=O)Cc1cc(OC(F)(F)F)[nH]n1

atom x y z x0 y0 z0 Fx Fy Fz work
C1 -0.056 2.658 -1.430 -0.004 2.668 -1.422 3.711 3.136 -1.749 0.105
C2 1.140 2.288 -0.418 1.061 2.246 -0.447 1.426 -1.194 -1.803 -0.005
O3 2.330 2.127 -0.777 2.229 2.158 -0.752 -3.303 0.876 1.129 0.194
C4 0.611 1.725 0.973 0.590 1.902 0.958 2.282 10.730 -1.119 0.934
C5 0.133 0.553 0.829 -0.041 0.547 0.955 -10.293 -11.659 1.891 1.050
C6 0.470 -0.802 0.886 0.591 -0.691 0.695 20.456 11.221 -2.266 2.077
C7 -0.406 -1.548 0.699 -0.438 -1.592 0.772 -12.620 -12.589 -0.144 0.474
O8 -0.521 -3.013 0.672 -0.493 -2.957 0.679 -1.001 4.956 5.587 0.144
C9 -0.250 -3.504 -0.396 -0.138 -3.481 -0.525 5.398 0.567 -7.756 0.809
F10 -0.249 -4.761 -0.360 -0.311 -4.782 -0.449 -0.453 -1.904 -0.585 0.060
F11 -0.781 -2.943 -1.498 -0.886 -3.000 -1.511 -0.701 -1.020 0.886 0.060
F12 1.344 -3.143 -0.909 1.131 -3.231 -0.822 -2.940 -0.892 1.759 0.429
N13 -1.567 -0.792 1.119 -1.569 -0.917 1.049 -4.306 -26.916 -3.302 1.802
N14 -1.335 0.230 1.180 -1.345 0.407 1.172 6.102 30.230 1.150 2.640
H15 -0.810 1.948 -1.258 -0.869 2.010 -1.349 -1.143 -0.774 -0.234 0.020
H16 -0.415 3.741 -1.271 -0.340 3.673 -1.161 0.328 -1.749 0.284 0.087
H17 0.393 2.763 -2.584 0.394 2.671 -2.432 -1.246 -0.937 3.119 0.280
H18 1.361 1.734 1.662 1.454 1.925 1.618 2.608 0.462 1.763 0.127
H19 -0.134 2.485 1.318 -0.154 2.623 1.296 0.292 -0.824 -0.184 -0.058
H20 1.803 -0.693 0.504 1.626 -0.884 0.484 -4.080 -1.620 1.366 0.502
H21 -2.475 -1.229 1.166 -2.486 -1.296 1.192 -0.519 -0.100 0.207 0.009

Sum of the work: 11.741 eV. Energy above the relaxed shape: 11.322 eV